## Computed electron affinities of radicals (gas phase, 298.15 K, from a machine-learned potential, ±2 kJ/mol)

{"radical": "CC(=O)OCCc1cccc(C[NH])c1", "anion": "CC(=O)OCCc1cccc(C[NH-])c1", "electron_affinity_kj_per_mol": 130}
{"radical": "[CH2]C(=O)OCCc1cccc(CN)c1", "anion": "[CH2-]C(=O)OCCc1cccc(CN)c1", "electron_affinity_kj_per_mol": 192}
{"radical": "NC(=O)[C]1CCN=N1", "anion": "NC(=O)[C-]1CCN=N1", "electron_affinity_kj_per_mol": 196}
{"radical": "O=C1[CH]C(O)CN1Cc1ccccc1", "anion": "O=C1[CH-]C(O)CN1Cc1ccccc1", "electron_affinity_kj_per_mol": 205}
{"radical": "[CH2]C(=O)c1cnc(SC)cn1", "anion": "[CH2-]C(=O)c1cnc(SC)cn1", "electron_affinity_kj_per_mol": 216}
{"radical": "[O]C1CC(=O)N(Cc2ccccc2)C1", "anion": "O=C1CC([O-])CN1Cc1ccccc1", "electron_affinity_kj_per_mol": 255}
{"radical": "[NH]C(=O)C1CCN=N1", "anion": "[NH-]C(=O)C1CCN=N1", "electron_affinity_kj_per_mol": 315}